## Calculated deprotonation enthalpies of Cc1ccc(C=CCCC#N)cc1 (gas phase, 298.15 K, machine-learned potential, ±0.6 kcal/mol)

ion formed: atom; deprotonation enthalpy (kcal/mol)
- Cc1ccc(C=CC[CH-]C#N)cc1: C; 369.1